# Bond lengths and angles, calculated (isolated molecules, atoms numbered as in the SMILES, hydrogens last)

## CN[C@@H]1C[C@@H]2CSCCCS[C@@]2(O[C@@H]2NCCC[C@H]2CN)S1

bond: length (Å)
C1-N2: 1.457
N2-C3: 1.443
C3-C4: 1.524
C4-C5: 1.525
C5-C6: 1.535
C6-S7: 1.805
S7-C8: 1.808
C8-C9: 1.529
C9-C10: 1.525
C10-S11: 1.821
S11-C12: 1.837
C12-O13: 1.404
O13-C14: 1.423
C14-N15: 1.454
N15-C16: 1.465
C16-C17: 1.516
C17-C18: 1.522
C18-C19: 1.526
C19-C20: 1.531
C20-N21: 1.464
C12-S22: 1.840
S22-C3: 1.833
C12-C5: 1.553
C19-C14: 1.523
C1-H23: 1.090
C1-H24: 1.087
C1-H25: 1.097
N2-H26: 1.016
C3-H27: 1.092
C4-H28: 1.093
C4-H29: 1.091
C5-H30: 1.092
C6-H31: 1.087
C6-H32: 1.091
C8-H33: 1.090
C8-H34: 1.089
C9-H35: 1.091
C9-H36: 1.087
C10-H37: 1.093
C10-H38: 1.088
C14-H39: 1.098
N15-H40: 1.015
C16-H41: 1.101
C16-H42: 1.089
C17-H43: 1.092
C17-H44: 1.091
C18-H45: 1.092
C18-H46: 1.095
C19-H47: 1.095
C20-H48: 1.089
C20-H49: 1.091
N21-H50: 1.011
N21-H51: 1.014

angle: value (degrees)
C1-N2-C3: 112.5
N2-C3-C4: 117.6
N2-C3-S22: 109.5
C4-C3-S22: 104.7
C3-C4-C5: 108.6
C4-C5-C6: 110.3
C4-C5-C12: 105.6
C6-C5-C12: 116.0
C5-C6-S7: 116.3
C6-S7-C8: 100.7
S7-C8-C9: 113.4
C8-C9-C10: 114.6
C9-C10-S11: 118.6
C10-S11-C12: 107.8

## CN[C@@H]1C[C@@H]2CSCCCS[C@]2(O[C@@H]2NCCC[C@@H]2CN)S1

bond: length (Å)
C1-N2: 1.457
N2-C3: 1.428
C3-C4: 1.523
C4-C5: 1.514
C5-C6: 1.533
C6-S7: 1.811
S7-C8: 1.806
C8-C9: 1.519
C9-C10: 1.529
C10-S11: 1.819
S11-C12: 1.828
C12-O13: 1.396
O13-C14: 1.421
C14-N15: 1.454
N15-C16: 1.463
C16-C17: 1.519
C17-C18: 1.529
C18-C19: 1.536
C19-C20: 1.536
C20-N21: 1.459
C12-S22: 1.843
S22-C3: 1.886
C12-C5: 1.538
C19-C14: 1.525
C1-H23: 1.087
C1-H24: 1.088
C1-H25: 1.094
N2-H26: 1.009
C3-H27: 1.088
C4-H28: 1.090
C4-H29: 1.088
C5-H30: 1.096
C6-H31: 1.087
C6-H32: 1.091
C8-H33: 1.088
C8-H34: 1.091
C9-H35: 1.093
C9-H36: 1.092
C10-H37: 1.087
C10-H38: 1.090
C14-H39: 1.101
N15-H40: 1.014
C16-H41: 1.101
C16-H42: 1.089
C17-H43: 1.091
C17-H44: 1.089
C18-H45: 1.094
C18-H46: 1.092
C19-H47: 1.096
C20-H48: 1.092
C20-H49: 1.091
N21-H50: 1.013
N21-H51: 1.010

angle: value (degrees)
C1-N2-C3: 117.2
N2-C3-C4: 114.0
N2-C3-S22: 114.8
C4-C3-S22: 104.8
C3-C4-C5: 107.2
C4-C5-C6: 117.2
C4-C5-C12: 107.5
C6-C5-C12: 116.2
C5-C6-S7: 120.8
C6-S7-C8: 108.3
S7-C8-C9: 117.8
C8-C9-C10: 115.3
C9-C10-S11: 113.7
C10-S11-C12: 103.1

## CN[C@@H]1C[C@@H]2CSCCCS[C@]2(O[C@H]2NCCC[C@@H]2CN)S1

bond: length (Å)
C1-N2: 1.455
N2-C3: 1.435
C3-C4: 1.525
C4-C5: 1.532
C5-C6: 1.532
C6-S7: 1.819
S7-C8: 1.813
C8-C9: 1.525
C9-C10: 1.521
C10-S11: 1.815
S11-C12: 1.814
C12-O13: 1.405
O13-C14: 1.426
C14-N15: 1.450
N15-C16: 1.463
C16-C17: 1.524
C17-C18: 1.527
C18-C19: 1.530
C19-C20: 1.532
C20-N21: 1.459
C12-S22: 1.841
S22-C3: 1.866
C12-C5: 1.541
C19-C14: 1.529
C1-H23: 1.096
C1-H24: 1.090
C1-H25: 1.087
N2-H26: 1.012
C3-H27: 1.089
C4-H28: 1.090
C4-H29: 1.089
C5-H30: 1.090
C6-H31: 1.091
C6-H32: 1.091
C8-H33: 1.090
C8-H34: 1.088
C9-H35: 1.093
C9-H36: 1.092
C10-H37: 1.087
C10-H38: 1.089
C14-H39: 1.091
N15-H40: 1.012
C16-H41: 1.090
C16-H42: 1.092
C17-H43: 1.092
C17-H44: 1.093
C18-H45: 1.093
C18-H46: 1.092
C19-H47: 1.094
C20-H48: 1.092
C20-H49: 1.092
N21-H50: 1.012
N21-H51: 1.011

angle: value (degrees)
C1-N2-C3: 113.2
N2-C3-C4: 113.4
N2-C3-S22: 114.4
C4-C3-S22: 104.1
C3-C4-C5: 109.8
C4-C5-C6: 113.1
C4-C5-C12: 103.9
C6-C5-C12: 115.7
C5-C6-S7: 116.0
C6-S7-C8: 104.2
S7-C8-C9: 115.7
C8-C9-C10: 114.5
C9-C10-S11: 111.6
C10-S11-C12: 99.8